Electron affinities of radicals (computed, isolated molecules, 298.15 K, ±1.9 kJ/mol)

radical: anion | electron affinity (kJ/mol)
C=CC1C[C]1C(N)=O: C=CC1C[C-]1C(N)=O | 168
C=CC1CC1C([NH])=O: C=CC1CC1C([NH-])=O | 285